# Bond strengths, computed (gas phase, 298.15 K, some bonds left out, from a machine-learned potential, ±0.02 eV)

## CSCCC(C)SC

bond: radicals formed; bond dissociation enthalpy (eV)
C-S: CSCCC(C)[S] + [CH3]; 3.070
C-S: [CH3] + CSC(C)CC[S]; 3.075
C-S: C[CH]CCSC + C[S]; 3.135
C-S: C[S] + [CH2]CC(C)SC; 3.179
C-C: [CH2]SC + [CH2]C(C)SC; 3.509
C-C: [CH2]CSC + C[CH]SC; 3.534
C-C: CS[CH]CCSC + [CH3]; 3.586
C-H: CSCC[C](C)SC + [H]; 4.012
C-H: CS[CH]CC(C)SC + [H]; 4.026
C-H: [CH2]SCCC(C)SC + [H]; 4.038
C-H: [CH2]SC(C)CCSC + [H]; 4.053
C-H: CSC[CH]C(C)SC + [H]; 4.210
C-H: [CH2]C(CCSC)SC + [H]; 4.394

## CC(CCC=O)N(C)C

C-N: C[CH]CCC=O + C[N]C; 3.388
C-C: C[CH]N(C)C + [CH2]CC=O; 3.523
C-C: [CH3] + CN(C)[CH]CCC=O; 3.543
C-C: [CH2]C(C)N(C)C + [CH2]C=O; 3.627
C-C: [CH2]CC(C)N(C)C + [CH]=O; 3.671
C-H: CC(CC[C]=O)N(C)C + [H]; 3.872
C-H: CC(C[CH]C=O)N(C)C + [H]; 3.939
C-H: [CH2]N(C)C(C)CCC=O + [H]; 3.947
C-H: C[C](CCC=O)N(C)C + [H]; 4.020
C-H: CC([CH]CC=O)N(C)C + [H]; 4.299
C-H: [CH2]C(CCC=O)N(C)C + [H]; 4.422

## CC(C)c1ccc2cccc(Cl)c2c1

C-C: [CH3] + C[CH]c1ccc2cccc(Cl)c2c1; 3.281
C-H: C[C](C)c1ccc2cccc(Cl)c2c1 + [H]; 3.729
C-Cl: CC(C)c1ccc2ccc[c]c2c1 + [Cl]; 4.220
C-C: C[CH]C + Clc1cccc2cc[c]cc12; 4.403
C-H: [CH2]C(C)c1ccc2cccc(Cl)c2c1 + [H]; 4.405
C-H: CC(C)c1[c]cc2cccc(Cl)c2c1 + [H]; 4.864
C-H: CC(C)c1c[c]c2cccc(Cl)c2c1 + [H]; 4.898
C-H: CC(C)c1ccc2c[c]cc(Cl)c2c1 + [H]; 4.903
C-H: CC(C)c1[c]c2c(Cl)cccc2cc1 + [H]; 4.912
C-H: CC(C)c1ccc2[c]ccc(Cl)c2c1 + [H]; 4.926
C-H: CC(C)c1ccc2cc[c]c(Cl)c2c1 + [H]; 4.957